## Deprotonation enthalpies, computed (isolated molecules, 298.15 K, ±2 kJ/mol)

### NC(=O)C1CCCC1C=NO

ion formed: atom | deprotonation enthalpy (kJ/mol)
NC(=O)C1CCCC1C=N[O-]: O | 1441
[NH-]C(=O)C1CCCC1C=NO: N | 1492
NC(=O)[C-]1CCCC1C=NO: C | 1545

### NC(=O)C1CCCCC1OC(=O)c1cccc2cnccc12

[NH-]C(=O)C1CCCCC1OC(=O)c1cccc2cnccc12: N | 1462

### NC(=O)C1CCCCC1OCc1ccoc1

[NH-]C(=O)C1CCCCC1OCc1ccoc1: N | 1487
NC(=O)[C-]1CCCCC1OCc1ccoc1: C | 1552

### NC(=O)C1CCCCCC1

[NH-]C(=O)C1CCCCCC1: N | 1502
NC(=O)[C-]1CCCCCC1: C | 1556

### NC(=O)C1CCCCCC1Cl

[NH-]C(=O)C1CCCCCC1Cl: N | 1477

### NC(=O)C1CCCCS1

[NH-]C(=O)C1CCCCS1: N | 1498
NC(=O)[C-]1CCCCS1: C | 1525